Tautomers (calculated, isolated molecules, 298.15 K, from a machine-learned potential, ±0.016 eV):

tautomer A: tautomer B | ΔH (A to B) (eV) | ΔG (A to B) (eV)
Cn1nccc1NO: CN1N=CCC1N=O | 1.231 | 1.231
Cn1nccc1NO: CN1N=CCC1=NO | 0.243 | 0.247
Cn1nccc1NO: Cn1[nH]ccc1=NO | 0.633 | 0.652